Effects of one substituent, calculated (isolated molecules, 298.15 K, ±0.6 kcal/mol)

Bond dissociation enthalpy

substituent	molecule	product	bond dissociation enthalpy (kcal/mol)
aminomethyl	NCc1ncccc1Cc1ccccc1	NCc1ncc[c]c1Cc1ccccc1 + [H]	111.6
cyclopropyl	c1ccc(Cc2cccnc2C2CC2)cc1	[c]1ccnc(C2CC2)c1Cc1ccccc1 + [H]	111.8
dimethylamino	CN(C)c1ncccc1Cc1ccccc1	CN(C)c1ncc[c]c1Cc1ccccc1 + [H]	111.8
methyl	Cc1ncccc1Cc1ccccc1	Cc1ncc[c]c1Cc1ccccc1 + [H]	111.8
acetamido	CC(=O)Nc1ncccc1Cc1ccccc1	CC(=O)Nc1ncc[c]c1Cc1ccccc1 + [H]	112.2
H	c1ccc(Cc2cccnc2)cc1	[c]1ccncc1Cc1ccccc1 + [H]	112.2
cyano	N#Cc1ncccc1Cc1ccccc1	N#Cc1ncc[c]c1Cc1ccccc1 + [H]	112.5
fluoro	Fc1ncccc1Cc1ccccc1	Fc1ncc[c]c1Cc1ccccc1 + [H]	112.7
nitro	O=[N+]([O-])c1ncccc1Cc1ccccc1	O=[N+]([O-])c1ncc[c]c1Cc1ccccc1 + [H]	112.9
mercapto	Sc1ncccc1Cc1ccccc1	Sc1ncc[c]c1Cc1ccccc1 + [H]	112.9
trifluoromethyl	FC(F)(F)c1ncccc1Cc1ccccc1	FC(F)(F)c1ncc[c]c1Cc1ccccc1 + [H]	113.0
chloro	Clc1ncccc1Cc1ccccc1	Clc1ncc[c]c1Cc1ccccc1 + [H]	113.0

Deprotonation enthalpy

substituent	molecule	product	deprotonation enthalpy (kcal/mol)
nitro	C#CC(N)C(=O)NC[N+](=O)[O-]	C#C[C-](N)C(=O)NC[N+](=O)[O-]	343.9
bromo	C#CC(N)C(=O)NCBr	C#C[C-](N)C(=O)NCBr	344.3
hydroxymethyl	C#CC(N)C(=O)NCCO	C#C[C-](N)C(=O)NCCO	348.8
trifluoromethyl	C#CC(N)C(=O)NCC(F)(F)F	C#C[C-](N)C(=O)NCC(F)(F)F	349.3
fluoro	C#CC(N)C(=O)NCF	C#C[C-](N)C(=O)NCF	350.2
benzyl	C#CC(N)C(=O)NCCc1ccccc1	C#C[C-](N)C(=O)NCCc1ccccc1	352.6
allyl	C#CC(N)C(=O)NCCC=C	C#C[C-](N)C(=O)NCCC=C	353.8
vinyl	C#CC(N)C(=O)NCC=C	C#C[C-](N)C(=O)NCC=C	354.5
methoxymethyl	C#CC(N)C(=O)NCCOC	C#C[C-](N)C(=O)NCCOC	354.6
isopropyl	C#CC(N)C(=O)NCC(C)C	C#C[C-](N)C(=O)NCC(C)C	355.2
dimethylamino	C#CC(N)C(=O)NCN(C)C	C#C[C-](N)C(=O)NCN(C)C	355.9
ethyl	C#CC(N)C(=O)NCCC	C#C[C-](N)C(=O)NCCC	356.0

Proton affinity

substituent	molecule	product	proton affinity (kcal/mol)
methylsulfonyl	CS(=O)(=O)c1ccc(C2CC2)nn1	CS(=O)(=O)c1ccc(C2CC2)[nH+]n1	217.2
chloro	Clc1ccc(C2CC2)nn1	Clc1ccc(C2CC2)[nH+]n1	221.3
carbamoyl	NC(=O)c1ccc(C2CC2)nn1	NC(=O)c1ccc(C2CC2)[nH+]n1	221.5
methoxycarbonyl	COC(=O)c1ccc(C2CC2)nn1	COC(=O)c1ccc(C2CC2)[nH+]n1	224.4
hydroxy	Oc1ccc(C2CC2)nn1	Oc1ccc(C2CC2)[nH+]n1	225.7
mercapto	Sc1ccc(C2CC2)nn1	Sc1ccc(C2CC2)[nH+]n1	225.8
H	c1cnnc(C2CC2)c1	c1cn[nH+]c(C2CC2)c1	225.9
acetamido	CC(=O)Nc1ccc(C2CC2)nn1	CC(=O)Nc1ccc(C2CC2)[nH+]n1	228.7
vinyl	C=Cc1ccc(C2CC2)nn1	C=Cc1ccc(C2CC2)[nH+]n1	228.9
methyl	Cc1ccc(C2CC2)nn1	Cc1ccc(C2CC2)[nH+]n1	229.8
phenyl	c1ccc(-c2ccc(C3CC3)nn2)cc1	c1ccc(-c2ccc(C3CC3)[nH+]n2)cc1	231.8
amino	Nc1ccc(C2CC2)nn1	Nc1ccc(C2CC2)[nH+]n1	232.9